# Tautomers, computed (gas phase, 298.15 K, ±0.4 to 0.8 kcal/mol)

tautomer A: tautomer B | ΔH (A to B) (kcal/mol) | ΔG (A to B) (kcal/mol)
- CC(=O)ON=C(O)NCC#N: CC(=O)ONC(=O)NCC#N | -9.5 | -10.4
- CC(=O)ONC(O)=NCC#N: CC(=O)ONC(=O)NCC#N | -14.5 | -15.4
- C=C(O)ONC(O)=NCC#N: CC(=O)ONC(=O)NCC#N | -40.8 | -41.9
- C=C(O)ON=C(O)NCC#N: CC(=O)ONC(=O)NCC#N | -33.4 | -34.3
- C=C(O)N(C)CCC: CCCN(C)C(C)=O | -24.0 | -24.3
- CC(C)=C1N=CC(=N)CN1: CC(C)c1ncc(N)cn1 | -29.5 | -29.2
- C=C(C)C1=NCC(N)=CN1: CC(C)c1ncc(N)cn1 | -26.2 | -25.9
- CC(C)C1=NCC(=N)C=N1: CC(C)c1ncc(N)cn1 | -26.3 | -26.0
- CC(C)=C1N=CC(N)=CN1: CC(C)c1ncc(N)cn1 | -27.4 | -26.2
- C=C(O)OC1C=CC(CCl)C=C1: CC(=O)OC1C=CC(CCl)C=C1 | -26.5 | -27.3
- COC(NF)=C(O)O: COC(NF)C(=O)O | -16.3 | -16.6
- CC(=O)OCN=C(O)c1cccc(C(C)C)c1: CC(=O)OCNC(=O)c1cccc(C(C)C)c1 | -12.5 | -13.3
- C=C(O)OCN=C(O)c1cccc(C(C)C)c1: CC(=O)OCNC(=O)c1cccc(C(C)C)c1 | -39.8 | -40.7
- C=C(O)OCNC(=O)c1cccc(C(C)C)c1: CC(=O)OCNC(=O)c1cccc(C(C)C)c1 | -28.5 | -28.7
- COC(=O)CC(C)(C)c1nc(C(=N)O)ncc1C#N: COC(=O)CC(C)(C)c1nc(C(N)=O)ncc1C#N | -11.5 | -12.1
- COC(O)=CC(C)(C)c1nc(C(=N)O)ncc1C#N: COC(=O)CC(C)(C)c1nc(C(N)=O)ncc1C#N | -35.4 | -35.8
- COC(O)=CC(C)(C)c1nc(C(N)=O)ncc1C#N: COC(=O)CC(C)(C)c1nc(C(N)=O)ncc1C#N | -27.2 | -27.1
- NC(=O)C=CNCCc1ccccc1: NC(=O)CC=NCCc1ccccc1 | 2.8 | 2.6
- N=C(O)C=CNCCc1ccccc1: NC(=O)CC=NCCc1ccccc1 | -12.1 | -12.5
- N=C(O)CC=NCCc1ccccc1: NC(=O)CC=NCCc1ccccc1 | -12.6 | -12.9
- NC(O)=CC=NCCc1ccccc1: NC(=O)CC=NCCc1ccccc1 | -7.1 | -8.1
- C=C(O)Oc1ccc2nc(C=O)[nH]c2c1: CC(=O)Oc1ccc2nc(C=O)[nH]c2c1 | -24.4 | -24.9
- C=C(O)Oc1ccc2c(c1)=NC(=CO)N=2: CC(=O)Oc1ccc2nc(C=O)[nH]c2c1 | -47.6 | -48.4
- CC(=O)Oc1ccc2c(c1)=NC(C=O)N=2: CC(=O)Oc1ccc2nc(C=O)[nH]c2c1 | -35.5 | -35.2
- C=C(O)Oc1ccc2[nH]c(C=O)nc2c1: CC(=O)Oc1ccc2nc(C=O)[nH]c2c1 | -24.6 | -25.1
- COC(=O)C(=O)CC=C1C=CC(N)=CC1: COC(=O)C(O)C=Cc1ccc(N)cc1 | -23.7 | -23.3
- COC(=O)C(O)C=CC1=CCC(=N)C=C1: COC(=O)C(O)C=Cc1ccc(N)cc1 | -25.9 | -25.6
- COC(=O)C(O)=CC=C1C=CC(N)=CC1: COC(=O)C(O)C=Cc1ccc(N)cc1 | -19.9 | -19.8
- COC(=O)C(=O)C=CC1C=CC(=N)CC1: COC(=O)C(O)C=Cc1ccc(N)cc1 | -24.1 | -24.2
- C=C(O)N=C1CC(OC)=NN1: COc1cc(NC(C)=O)[nH]n1 | -33.1 | -33.5
- COC1=NN=C(NC(C)=O)C1: COc1cc(NC(C)=O)[nH]n1 | -10.4 | -10.1
- COc1cc(NC(C)=O)n[nH]1: COc1cc(NC(C)=O)[nH]n1 | -1.7 | -1.3
- COC1=NNC(=NC(C)=O)C1: COc1cc(NC(C)=O)[nH]n1 | -10.7 | -11.1
- NC(C=C(O)O)Cc1ccccc1: NC(CC(=O)O)Cc1ccccc1 | -20.2 | -20.1